## Electron affinities of radicals (calculated, gas phase, 298.15 K, from a machine-learned potential, ±1.9 kJ/mol)

| radical | anion | electron affinity (kJ/mol) |
| --- | --- | --- |
| [C]#CCSCN(C)C | [C-]#CCSCN(C)C | 320.7 |